## Computed conformers of CNCOc1ncc(Cl)c(NC(=O)c2nsc3ccccc23)n1 (gas phase, atoms numbered as in the SMILES, hydrogens last, ±0.1 kcal/mol)

conformer: shape, energy above the lowest (kcal/mol)
1: C1-N2-C3-O4 55°; N2-C3-O4-C5 67°; C3-O4-C5-N6 178°; C8-C10-N11-C12 159°; C10-N11-C12-O13 1°, 0.00
2: C1-N2-C3-O4 57°; N2-C3-O4-C5 72°; C3-O4-C5-N6 0°; C8-C10-N11-C12 179°; C10-N11-C12-O13 2°, 2.78
3: C1-N2-C3-O4 56°; N2-C3-O4-C5 72°; C3-O4-C5-N6 3°; C8-C10-N11-C12 -172°; C10-N11-C12-O13 3°, 2.78
4: C1-N2-C3-O4 57°; N2-C3-O4-C5 73°; C3-O4-C5-N6 179°; C8-C10-N11-C12 -54°; C10-N11-C12-O13 7°, 3.80
5: C1-N2-C3-O4 62°; N2-C3-O4-C5 -176°; C3-O4-C5-N6 0°; C8-C10-N11-C12 -54°; C10-N11-C12-O13 7°, 4.48